**Calculated bond dissociation enthalpy by substituent (gas phase, 298.15 K, machine-learned potential, ±0.5 kcal/mol)**

{"substituent": "methoxy", "molecule": "C=C(C)c1ccc(OC)cc1", "product": "C=C(C)c1[c]cc(OC)cc1 + [H]", "bond_dissociation_enthalpy_kcal_per_mol": 111.5}
{"substituent": "cyano", "molecule": "C=C(C)c1ccc(C#N)cc1", "product": "C=C(C)c1[c]cc(C#N)cc1 + [H]", "bond_dissociation_enthalpy_kcal_per_mol": 112.5}
{"substituent": "amino", "molecule": "C=C(C)c1ccc(N)cc1", "product": "C=C(C)c1[c]cc(N)cc1 + [H]", "bond_dissociation_enthalpy_kcal_per_mol": 111.6}
{"substituent": "acetamido", "molecule": "C=C(C)c1ccc(NC(C)=O)cc1", "product": "C=C(C)c1[c]cc(NC(C)=O)cc1 + [H]", "bond_dissociation_enthalpy_kcal_per_mol": 111.8}
{"substituent": "mercapto", "molecule": "C=C(C)c1ccc(S)cc1", "product": "C=C(C)c1[c]cc(S)cc1 + [H]", "bond_dissociation_enthalpy_kcal_per_mol": 111.8}
{"substituent": "propargyl", "molecule": "C#CCc1ccc(C(=C)C)cc1", "product": "C#CCc1c[c]c(C(=C)C)cc1 + [H]", "bond_dissociation_enthalpy_kcal_per_mol": 111.1}
{"substituent": "methylthio", "molecule": "C=C(C)c1ccc(SC)cc1", "product": "C=C(C)c1[c]cc(SC)cc1 + [H]", "bond_dissociation_enthalpy_kcal_per_mol": 111.5}
{"substituent": "trifluoromethyl", "molecule": "C=C(C)c1ccc(C(F)(F)F)cc1", "product": "C=C(C)c1[c]cc(C(F)(F)F)cc1 + [H]", "bond_dissociation_enthalpy_kcal_per_mol": 112.3}
{"substituent": "2-furyl", "molecule": "C=C(C)c1ccc(-c2ccco2)cc1", "product": "C=C(C)c1[c]cc(-c2ccco2)cc1 + [H]", "bond_dissociation_enthalpy_kcal_per_mol": 111.9}